Conformers, computed (isolated molecules, atoms numbered as in the SMILES, hydrogens last, from a machine-learned potential, ±0.4 kJ/mol)

COC(=O)c1cc(NO)cnn1

conformer: shape | energy above the lowest (kJ/mol)
1: C1-O2-C3-O4 0°; O2-C3-C5-C6 -180°; C6-C7-N8-O9 -23°; C7-N8-O9-H18 120° | 0.0
2: C1-O2-C3-O4 0°; O2-C3-C5-C6 180°; C6-C7-N8-O9 157°; C7-N8-O9-H18 123° | 1.1
3: C1-O2-C3-O4 0°; O2-C3-C5-C6 -2°; C6-C7-N8-O9 -24°; C7-N8-O9-H18 122° | 7.5
4: C1-O2-C3-O4 0°; O2-C3-C5-C6 -1°; C6-C7-N8-O9 158°; C7-N8-O9-H18 123° | 9.3

19
COC(=O)c1cc(NO)cnn1 conformer 1, 0.0 kJ/mol
C -3.1434 1.9269 -1.4110
O -2.0145 1.7410 -0.5489
C -1.3512 0.6117 -0.7617
O -1.6479 -0.2092 -1.5965
C -0.1669 0.4377 0.1436
C 0.5909 -0.7219 -0.0149
C 1.6762 -0.8600 0.8212
N 2.5892 -1.9121 0.7488
O 2.0384 -3.0588 0.1319
C 1.8969 0.1735 1.7428
N 1.1322 1.2496 1.8421
N 0.0822 1.3945 1.0321
H -3.8567 1.1180 -1.2771
H -2.8228 1.9515 -2.4492
H -3.5754 2.8759 -1.1175
H 0.3182 -1.4583 -0.7525
H 2.9126 -2.1978 1.6634
H 2.6097 -3.1978 -0.6278
H 2.7324 0.1357 2.4311

19
COC(=O)c1cc(NO)cnn1 conformer 2, 1.1 kJ/mol
C -2.0814 3.2925 -1.1030
O -1.2738 2.1218 -1.2747
C -0.9777 1.4961 -0.1440
O -1.3416 1.8521 0.9519
C -0.1283 0.2770 -0.3439
C 0.2379 -0.4378 0.7892
C 1.0242 -1.5561 0.5935
N 1.5121 -2.2800 1.6820
O 1.8346 -3.6147 1.3391
C 1.3603 -1.8613 -0.7295
N 0.9715 -1.1306 -1.7704
N 0.2237 -0.0475 -1.5875
H -1.5641 4.0179 -0.4808
H -3.0276 3.0319 -0.6368
H -2.2371 3.6815 -2.1018
H -0.0881 -0.1026 1.7636
H 0.8378 -2.3244 2.4346
H 2.7608 -3.6874 1.5830
H 1.9568 -2.7284 -0.9646

19
COC(=O)c1cc(NO)cnn1 conformer 3, 7.5 kJ/mol
C 2.6587 -2.4041 -0.0847
O 1.5586 -1.4902 -0.0095
C 1.8916 -0.2138 -0.2761
O 3.0020 0.1443 -0.5493
C 0.6892 0.6832 -0.1845
C -0.5756 0.1638 0.0912
C -1.6113 1.0718 0.1476
N -2.9237 0.7363 0.4847
O -3.2044 -0.6292 0.2448
C -1.2867 2.4146 -0.0800
N -0.0590 2.8408 -0.3392
N 0.9476 1.9718 -0.3935
H 3.0862 -2.3953 -1.0836
H 3.4265 -2.1271 0.6326
H 2.2447 -3.3777 0.1494
H -0.7298 -0.8911 0.2385
H -3.5979 1.2713 -0.0464
H -3.4700 -0.9548 1.1087
H -2.0468 3.1854 -0.0507

19
COC(=O)c1cc(NO)cnn1 conformer 4, 9.3 kJ/mol
C 3.5833 -0.8052 0.7284
O 2.1956 -0.4980 0.5505
C 1.8447 -0.2848 -0.7323
O 2.6110 -0.3369 -1.6516
C 0.3779 0.0174 -0.8409
C -0.4393 0.0294 0.2826
C -1.7787 0.3072 0.0794
N -2.6804 0.2488 1.1437
O -3.8485 1.0104 0.9002
C -2.1745 0.5621 -1.2353
N -1.3336 0.5380 -2.2671
N -0.0507 0.2614 -2.0807
H 3.8410 -1.7063 0.1788
H 4.1986 0.0166 0.3728
H 3.7146 -0.9524 1.7939
H -0.0339 -0.1801 1.2616
H -2.2731 0.6046 1.9986
H -4.5548 0.3657 0.9892
H -3.1990 0.8023 -1.4718

CS(=O)(=O)[C@H]1CC[C@H](NS(=O)(=O)[C@H]2NCCCS2)SC1

1: C1-S2-C5-C6 68°; C7-C8-N9-S10 122°; C8-N9-S10-O11 159°; N9-S10-C13-N14 67°; S2 on C5 equatorial; N9 on C8 equatorial; S10 on C13 equatorial | 0.0
2: C1-S2-C5-C6 65°; C7-C8-N9-S10 85°; C8-N9-S10-O11 -12°; N9-S10-C13-N14 -175° | 8.4
3: C1-S2-C5-C6 -61°; C7-C8-N9-S10 86°; C8-N9-S10-O11 -11°; N9-S10-C13-N14 -176° | 10.0
4: C1-S2-C5-C6 -62°; C7-C8-N9-S10 97°; C8-N9-S10-O11 167°; N9-S10-C13-N14 -169° | 13.4
5: C1-S2-C5-C6 60°; C7-C8-N9-S10 69°; C8-N9-S10-O11 171°; N9-S10-C13-N14 59° | 15.4

CS(=O)(=O)[C@H]1CC[C@@H](NS(=O)(=O)[C@H]2NCCCS2)SC1

1: C1-S2-C5-C6 -61°; C7-C8-N9-S10 -78°; C8-N9-S10-O11 142°; N9-S10-C13-N14 -87°; S2 on C5 equatorial; N9 on C8 axial; S10 on C13 axial | 0.0
2: C1-S2-C5-C6 172°; C7-C8-N9-S10 -26°; C8-N9-S10-O11 -139°; N9-S10-C13-N14 64°; S2 on C5 equatorial; N9 on C8 axial; S10 on C13 equatorial | 1.8
3: C1-S2-C5-C6 69°; C7-C8-N9-S10 -121°; C8-N9-S10-O11 33°; N9-S10-C13-N14 -57° | 12.9
4: C1-S2-C5-C6 -64°; C7-C8-N9-S10 -78°; C8-N9-S10-O11 143°; N9-S10-C13-N14 -87° | 14.7
5: C1-S2-C5-C6 69°; C7-C8-N9-S10 -98°; C8-N9-S10-O11 38°; N9-S10-C13-N14 -171° | 27.3

CS(=O)(=O)[C@H]1CC[C@@H](NS(=O)(=O)[C@@H]2NCCCS2)SC1

1: C1-S2-C5-C6 173°; C7-C8-N9-S10 -82°; C8-N9-S10-O11 16°; N9-S10-C13-N14 91°; S2 on C5 equatorial; N9 on C8 axial; S10 on C13 axial | 0.0
2: C1-S2-C5-C6 66°; C7-C8-N9-S10 -83°; C8-N9-S10-O11 21°; N9-S10-C13-N14 67° | 6.6
3: C1-S2-C5-C6 180°; C7-C8-N9-S10 -151°; C8-N9-S10-O11 -151°; N9-S10-C13-N14 -57° | 11.6
4: C1-S2-C5-C6 169°; C7-C8-N9-S10 -145°; C8-N9-S10-O11 169°; N9-S10-C13-N14 -54° | 12.2
5: C1-S2-C5-C6 -58°; C7-C8-N9-S10 -61°; C8-N9-S10-O11 93°; N9-S10-C13-N14 -57° | 21.8

O=[N+]([O-])c1c(O)cccc1NO

1: O1-N2-C4-C5 169°; C4-C5-O6-H13 5°; C9-C10-N11-O12 -20°; C10-N11-O12-H18 119°; hydrogen bond O6-H···O3 1.67 Å; hydrogen bond N11-H···O1 1.93 Å | 0.0
2: O1-N2-C4-C5 175°; C4-C5-O6-H13 2°; C9-C10-N11-O12 -16°; C10-N11-O12-H18 -66°; hydrogen bond O6-H···O3 1.66 Å; hydrogen bond N11-H···O1 1.89 Å | 9.0
3: O1-N2-C4-C5 -25°; C4-C5-O6-H13 8°; C9-C10-N11-O12 131°; C10-N11-O12-H18 109°; hydrogen bond O6-H···O1 1.71 Å; hydrogen bond O12-H···O3 2.08 Å | 14.8
4: O1-N2-C4-C5 -47°; C4-C5-O6-H13 -176°; C9-C10-N11-O12 -17°; C10-N11-O12-H18 121°; hydrogen bond N11-H···O3 2.07 Å | 31.6

18
O=[N+]([O-])c1c(O)cccc1NO conformer 1, 0.0 kJ/mol
O -2.5769 1.0350 0.3612
N -1.5355 1.1451 0.9972
O -1.4880 1.8094 2.0432
C -0.3425 0.5032 0.5211
C 0.8994 0.8229 1.1249
O 1.0356 1.6718 2.1469
C 2.0651 0.2468 0.6320
C 1.9966 -0.6398 -0.4244
C 0.7877 -0.9842 -1.0129
C -0.4020 -0.4266 -0.5554
N -1.6151 -0.8569 -1.0814
O -1.4809 -1.5019 -2.3280
H 0.1386 1.9397 2.4198
H 2.9985 0.5146 1.1018
H 2.9069 -1.0825 -0.8032
H 0.7496 -1.6777 -1.8342
H -2.3149 -0.1353 -1.1509
H -1.8222 -2.3837 -2.1576

18
O=[N+]([O-])c1c(O)cccc1NO conformer 2, 9.0 kJ/mol
O 0.6225 -2.0452 -1.8269
N -0.1126 -1.9853 -0.8460
O -0.8067 -2.9569 -0.5086
C -0.1785 -0.7765 -0.0812
C -1.1070 -0.6823 0.9894
O -1.9233 -1.6732 1.3531
C -1.2014 0.5017 1.7108
C -0.3865 1.5691 1.3848
C 0.5334 1.4989 0.3503
C 0.6632 0.3300 -0.4022
N 1.6331 0.2615 -1.3729
O 2.1891 1.4722 -1.7842
H -1.7261 -2.4341 0.7744
H -1.9162 0.5467 2.5174
H -0.4603 2.4843 1.9552
H 1.1849 2.3282 0.1340
H 1.5099 -0.4002 -2.1201
H 1.4825 1.9611 -2.2273

18
O=[N+]([O-])c1c(O)cccc1NO conformer 3, 14.8 kJ/mol
O 1.4611 2.5183 0.1274
N 0.5953 1.8580 -0.4648
O -0.0288 2.3058 -1.4116
C 0.3744 0.4918 -0.0421
C 1.4342 -0.1930 0.5939
O 2.5839 0.3817 0.9616
C 1.3158 -1.5620 0.8286
C 0.1577 -2.2258 0.4772
C -0.9155 -1.5426 -0.0821
C -0.8272 -0.1830 -0.3498
N -1.9181 0.4404 -0.9649
O -2.3240 1.6305 -0.3084
H 2.4874 1.3406 0.8233
H 2.1478 -2.0669 1.2947
H 0.0696 -3.2846 0.6737
H -1.8410 -2.0583 -0.2977
H -2.7250 -0.1668 -0.9324
H -2.0476 2.3158 -0.9267

18
O=[N+]([O-])c1c(O)cccc1NO conformer 4, 31.6 kJ/mol
O -1.1411 0.3020 2.8335
N -0.3400 0.7644 2.0447
O 0.2708 1.8214 2.2050
C -0.0893 0.0326 0.8084
C 0.1371 -1.3417 0.8701
O 0.1758 -1.9335 2.0855
C 0.3493 -2.0461 -0.3097
C 0.3251 -1.3708 -1.5206
C 0.1079 -0.0021 -1.5856
C -0.0885 0.7230 -0.4127
N -0.3796 2.0917 -0.4262
O -0.0753 2.6900 -1.6710
H 0.4073 -2.8577 1.9690
H 0.5340 -3.1111 -0.2689
H 0.4881 -1.9223 -2.4353
H 0.1039 0.5183 -2.5279
H 0.1346 2.5888 0.2891
H -0.9202 3.0531 -1.9474

CSc1cnnc(Cl)c1

1: C1-S2-C3-C4 -178° | 0.0
2: C1-S2-C3-C4 1° | 2.7

14
CSc1cnnc(Cl)c1 conformer 1, 0.0 kJ/mol
C -1.6386 -1.6997 -0.7759
S -1.1782 -1.2962 0.9123
C -0.0016 -0.0351 0.6719
C 0.6179 0.5087 1.8155
N 1.5292 1.4610 1.7795
N 1.9172 1.9728 0.6006
C 1.3594 1.4953 -0.4909
Cl 1.8912 2.1927 -1.9769
C 0.3913 0.4891 -0.5409
H -2.3564 -2.5118 -0.6970
H -2.1109 -0.8534 -1.2687
H -0.7763 -2.0416 -1.3435
H 0.3613 0.1510 2.8039
H -0.0055 0.1671 -1.4900

14
CSc1cnnc(Cl)c1 conformer 2, 2.7 kJ/mol
C -0.4580 1.6632 1.9758
S 0.0275 1.8567 0.2556
C 0.0922 0.2080 -0.3102
C -0.1978 -0.9240 0.4662
N -0.1350 -2.1678 0.0075
N 0.2177 -2.4021 -1.2558
C 0.4978 -1.3619 -2.0239
Cl 0.9471 -1.7277 -3.6475
C 0.4575 -0.0323 -1.6236
H -0.4855 2.6718 2.3797
H -1.4462 1.2192 2.0607
H 0.2744 1.0806 2.5284
H -0.4944 -0.8454 1.5007
H 0.7025 0.7616 -2.3135